## Computed reaction enthalpies from bond strengths (isolated molecules, 298.15 K, bond dissociation enthalpies in kcal/mol, from a machine-learned potential, ±0.6 kcal/mol)

OCCC=CC=Nc1ccccc1 + C (methane) -> CC=CC=Nc1ccccc1 + CCO (ethanol): ΔH 2.8 kcal/mol
  broken: C-C in OCCC=CC=Nc1ccccc1 103.2, C-H in C (methane) 104.7
  formed: C-C in CC=CC=Nc1ccccc1 103.2, C-H in CCO (ethanol) 101.9